## Isomers, calculated (gas phase, 298.15 K, ±1.2 kJ/mol)

### C3H10BNO

isomer    ΔH relative to the lowest isomer listed (kJ/mol)
CN(C)CBO  0.0
COBCCN    10.7
NCCBCO    155.2

### C10H13BF2N2O3

isomer                                  ΔH relative to the lowest isomer listed (kJ/mol)
Nc1cccc(O[C@@H](N)/C(=C\B(O)O)C(F)F)c1  0.0
Nc1cccc(O[C@@H](N)/C(=C/B(O)O)C(F)F)c1  17.8

### C10H19P

isomer                      ΔH relative to the lowest isomer listed (kJ/mol)
CP(C)[C@@]12CCCC[C@@H]1CC2  0.0
CP(C)[C@@]12CCCC[C@H]1CC2   48.4